**Calculated reaction energies (gas phase, 298.15 K, ±0.4 to 0.9 kcal/mol)**

reaction,ΔH (kcal/mol),Gibbs energy of reaction (kcal/mol),log10 K
COc1ccnc(N(C)C)n1 + ClCl → COc1ccnc(N(C)CCl)n1 + Cl,-32.3,-30.9,22.6
COc1ccnc(N(C)C)n1 + O[N+](=O)[O-] → COc1cc([N+](=O)[O-])nc(N(C)C)n1 + O,-29.0,-27.8,20.4
COc1ccnc(N(C)C)n1 + ClCl → COc1nc(N(C)C)ncc1Cl + Cl,-26.1,-25.6,18.8
COc1ccnc(N(C)C)n1 + O[N+](=O)[O-] → COc1nc(N(C)C)ncc1[N+](=O)[O-] + O,-25.1,-24.0,17.6
COc1ccnc(N(C)C)n1 + ClCl → CN(C)c1nccc(OCCl)n1 + Cl,-29.3,-28.6,21.0
COc1ccnc(N(C)C)n1 + ClCl → COc1cc(Cl)nc(N(C)C)n1 + Cl,-31.5,-31.1,22.8
C=CC=C=O + Br → O=C=CCCBr,-13.1,-3.1,2.2
C=CC=C=O + O → CC(O)C=C=O,-9.4,1.5,-1.1
C=CC=C=O + C → C=C=O + C=CC,4.4,3.1,-2.3
C=CC=C=O + Cl → O=C=CCCCl,-11.0,-0.8,0.6
C=CC=C=O + C → C=C + CC=C=O,8.8,7.6,-5.6
C=CC=C=O + C=C → O=C1C=CCCC1,-47.8,-33.8,24.8
C=CC=C=O + BrBr → O=C=CC(Br)CBr,-24.8,-13.9,10.2
C=CC=C=O + C=CC=C → O=C=CC1CC=CCC1,-36.2,-21.8,16.0
CC(=O)NC(N)Cc1ccncc1 + C → CC + NC(Cc1ccncc1)NC=O,9.6,9.1,-6.7
CC(=O)NC(N)Cc1ccncc1 + O[N+](=O)[O-] → CC(=O)NC(N)Cc1ccnc([N+](=O)[O-])c1 + O,-28.7,-26.7,19.6
CC(=O)NC(N)Cc1ccncc1 + O[N+](=O)[O-] → CC(=O)NC(N)Cc1ccncc1[N+](=O)[O-] + O,-26.8,-25.2,18.4
CC(=O)NC(N)Cc1ccncc1 + O → CC(=O)O + NC(N)Cc1ccncc1,5.4,3.9,-2.8
CC(=O)NC(N)Cc1ccncc1 + ClCl → NC(Cc1ccncc1)NC(=O)CCl + Cl,-27.1,-25.9,19.0
CC(=O)NC(N)Cc1ccncc1 + ClCl → CC(=O)NC(N)Cc1ccncc1Cl + Cl,-29.5,-28.6,21.0
CC(=O)NC(N)Cc1ccncc1 + ClCl → CC(=O)NC(N)Cc1ccnc(Cl)c1 + Cl,-31.0,-30.3,22.2
CC(=O)NC(N)Cc1ccncc1 + C → CC(=O)NC(C)N + Cc1ccncc1,3.7,-0.1,0.0
Fc1cccnc1S + O[N+](=O)[O-] → O=[N+]([O-])c1ccc(F)c(S)n1 + O,-27.5,-26.2,19.2
Fc1cccnc1S + ClCl → Fc1cc(Cl)cnc1S + Cl,-27.4,-26.9,19.7
Fc1cccnc1S + O[N+](=O)[O-] → O=[N+]([O-])c1ccnc(S)c1F + O,-20.8,-19.5,14.3
Fc1cccnc1S + ClCl → Fc1c(Cl)ccnc1S + Cl,-26.4,-25.9,19.0
Cc1ccn(C(N)=O)c1 + ClCl → Cc1cc(Cl)n(C(N)=O)c1 + Cl,-25.1,-25.2,18.4
Cc1ccn(C(N)=O)c1 + ClCl → NC(=O)n1ccc(CCl)c1 + Cl,-27.3,-26.7,19.6
Cc1ccn(C(N)=O)c1 + O[N+](=O)[O-] → Cc1ccn(C(N)=O)c1[N+](=O)[O-] + O,-25.4,-23.2,17.0
Cc1ccn(C(N)=O)c1 + O → Cc1ccn(C(=O)O)c1 + N,0.6,0.8,-0.6
CSCC(=O)N(C)CCl + ClCl → CSC(Cl)C(=O)N(C)CCl + Cl,-24.4,-23.5,17.2
CSCC(=O)N(C)CCl + C → CC(=O)N(C)CCl + CSC,3.0,1.1,-0.8
CSCC(=O)N(C)CCl + OO → CN(CCl)C(=O)CS(C)=O + O,-53.3,-51.2,37.5
CSCC(=O)N(C)CCl + O → CSCC(=O)N(C)CO + Cl,1.6,2.6,-1.9
CSCC(=O)N(C)CCl + O → CNCCl + CSCC(=O)O,3.8,2.5,-1.8
CSCC(=O)N(C)CCl + C → CCSC + CN(C=O)CCl,7.5,5.1,-3.8
CSCC(=O)N(C)CCl + ClCl → CSCC(=O)N(CCl)CCl + Cl,-29.1,-28.1,20.6